Calculated positions (pm), a molecule relaxed and distorted. Atoms in the order of the SMILES, hydrogens last

FC/C=C\C=C/[C@H]1CO1

56 zJ higher:
{"atoms": ["F", "C", "C", "C", "C", "C", "C", "C", "O", "H", "H", "H", "H", "H", "H", "H", "H", "H"],
 "positions": [[194.8, 250.0, -285.7], [65.6, 204.7, -245.6], [71.9, 60.0, -214.7], [32.6, -2.9, -104.0], [-22.9, 58.8, 12.9], [-68.7, -1.5, 120.8], [-60.3, -146.9, 147.3], [-37.8, -197.3, 285.5], [-169.8, -200.2, 225.4], [40.8, 264.4, -161.8], [-0.3, 223.5, -327.6], [118.6, -1.9, -297.5], [43.1, -114.2, -100.7], [-36.0, 171.7, 6.1], [-110.1, 55.9, 208.9], [-28.6, -212.7, 69.3], [11.0, -297.0, 298.5], [-26.9, -128.4, 360.9]]}

Relaxed:
{"atoms": ["F", "C", "C", "C", "C", "C", "C", "C", "O", "H", "H", "H", "H", "H", "H", "H", "H", "H"],
 "positions": [[191.8, 250.6, -286.0], [66.8, 205.6, -244.3], [74.1, 59.6, -216.6], [33.0, -2.6, -104.9], [-26.4, 61.1, 11.4], [-67.1, -2.6, 122.5], [-60.9, -147.4, 147.7], [-39.4, -197.2, 284.0], [-169.4, -200.1, 225.9], [38.5, 264.1, -157.2], [-2.9, 226.7, -325.5], [116.6, 0.3, -296.6], [44.8, -110.1, -101.7], [-38.3, 168.5, 9.2], [-110.0, 55.2, 203.5], [-31.5, -212.1, 66.1], [6.9, -294.1, 298.2], [-26.6, -125.7, 364.3]]}